## Enthalpies of homolysis (calculated, isolated molecules, 298.15 K, ±2 kJ/mol)

### OCc1cc2ccc(C(F)(F)F)cc2o1

bond	radicals formed	enthalpy of homolysis (kJ/mol)
C-O	[OH] (hydroxyl radical) + [CH2]c1cc2ccc(C(F)(F)F)cc2o1	323.1
C-H	O[CH]c1cc2ccc(C(F)(F)F)cc2o1 + [H] (hydrogen atom)	333.5
O-H	[O]Cc1cc2ccc(C(F)(F)F)cc2o1 + [H] (hydrogen atom)	444.2
C-C	[CH2]O + FC(F)(F)c1ccc2c[c]oc2c1	452.9
C-C	OCc1cc2cc[c]cc2o1 + F[C](F)F	464.2
C-H	OCc1cc2[c]cc(C(F)(F)F)cc2o1 + [H] (hydrogen atom)	477.3
C-H	OCc1cc2c[c]c(C(F)(F)F)cc2o1 + [H] (hydrogen atom)	479.6
C-H	OCc1cc2ccc(C(F)(F)F)[c]c2o1 + [H] (hydrogen atom)	488.0
C-F	OCc1cc2ccc([C](F)F)cc2o1 + [F] (fluorine atom)	497.5
C-H	OCc1[c]c2ccc(C(F)(F)F)cc2o1 + [H] (hydrogen atom)	504.6

### OCC1CCCC1C1CC1

bond	radicals formed	enthalpy of homolysis (kJ/mol)
C-C	[CH2]O + [CH]1CCCC1C1CC1	350.1
C-H	OCC1CCC[C]1C1CC1 + [H] (hydrogen atom)	388.2
C-O	[OH] (hydroxyl radical) + [CH2]C1CCCC1C1CC1	393.5
C-H	O[CH]C1CCCC1C1CC1 + [H] (hydrogen atom)	397.6
C-C	OCC1[CH]CCC1 + [CH]1CC1	400.6
C-H	OC[C]1CCCC1C1CC1 + [H] (hydrogen atom)	401.0
C-H	OCC1C[CH]CC1C1CC1 + [H] (hydrogen atom)	404.3
C-H	OCC1CC[CH]C1C1CC1 + [H] (hydrogen atom)	404.6
C-H	OCC1[CH]CCC1C1CC1 + [H] (hydrogen atom)	408.4
O-H	[O]CC1CCCC1C1CC1 + [H] (hydrogen atom)	435.9
C-H	OCC1CCCC1[C]1CC1 + [H] (hydrogen atom)	443.6
C-H	OCC1CCCC1C1[CH]C1 + [H] (hydrogen atom)	451.1

### COC(=O)c1cc(C#N)no1

bond	radicals formed	enthalpy of homolysis (kJ/mol)
C-O	[CH3] (methyl radical) + N#Cc1cc(C([O])=O)on1	384.5
C-H	[CH2]OC(=O)c1cc(C#N)no1 + [H] (hydrogen atom)	418.7
C-O	C[O] (methoxy radical) + N#Cc1cc([C]=O)on1	428.3
C-C	CO[C]=O + N#Cc1c[c]on1	462.1
C-H	COC(=O)c1[c]c(C#N)no1 + [H] (hydrogen atom)	519.1
C-C	COC(=O)c1c[c]no1 + [C]#N	554.4